## Geometry of c1ccc(CC[C@H]2CS[C@H]3CCCC[C@@H]3C2)cc1, C17H24S (calculated, isolated molecules, Å, at the energy minimum)

42
c1ccc(CC[C@H]2CS[C@H]3CCCC[C@@H]3C2)cc1 C17H24S
H -3.6202 0.2332 0.7046
C 0.1392 0.5120 -1.9177
C -2.5666 -2.5114 -0.9795
C 1.5213 2.1181 2.0093
H -2.3290 0.6698 2.5955
H -0.3926 -2.4169 1.6181
C -1.9615 -0.9848 1.2994
H 0.5405 -0.3931 -0.0296
C -3.3277 -1.3925 -0.6636
H -1.2911 1.3203 0.1762
H 0.5083 -0.4165 2.2780
H 0.1815 1.5081 -2.3732
C -0.2416 1.5784 0.3219
H 0.6321 -0.4941 -3.7656
S 2.7469 1.0187 1.2596
C 2.0998 0.9942 -0.4353
C 0.6233 0.6045 -0.4715
C -1.6290 -0.1664 2.5233
H 0.0464 0.5628 3.6438
H 3.9975 0.3365 -1.2162
H 1.7803 2.1662 3.0677
C 0.9843 -0.4581 -2.7335
C 2.4567 -0.0656 -2.6875
H -0.1077 2.5796 -0.1045
H -1.8048 -0.7905 3.4027
C -1.5121 -2.8774 -0.1483
H 3.0624 -0.7835 -3.2423
H 2.8949 -0.9617 -0.7788
H -0.9197 -3.7520 -0.3794
H -2.7949 -3.0953 -1.8598
C -3.0256 -0.6403 0.4676
H -0.9085 0.2020 -1.9200
H 1.6470 3.1175 1.5881
H 2.5865 0.9048 -3.1759
H 0.8654 -1.4645 -2.3204
C 2.9520 0.0253 -1.2477
H -0.5616 2.4256 2.2489
H -4.1547 -1.1020 -1.2966
H 2.2097 2.0037 -0.8499
C -0.1894 0.3595 2.5957
C 0.0793 1.6484 1.8156
C -1.2170 -2.1225 0.9806

Rotational constants (GHz): 0.521, 0.337, 0.243